Computed bond lengths and angles (isolated molecules, atoms numbered as in the SMILES, hydrogens last)

C[C@H](CCN(C)C)N(C)C

bond	length (Å)
C1-C2	1.529
C2-C3	1.526
C3-C4	1.520
C4-N5	1.458
N5-C6	1.451
N5-C7	1.451
C2-N8	1.468
N8-C9	1.451
N8-C10	1.450
C1-H11	1.091
C1-H12	1.090
C1-H13	1.090
C2-H14	1.091
C3-H15	1.092
C3-H16	1.093
C4-H17	1.090
C4-H18	1.104
C6-H19	1.089
C6-H20	1.088
C6-H21	1.103
C7-H22	1.088
C7-H23	1.102
C7-H24	1.089
C9-H25	1.089
C9-H26	1.100
C9-H27	1.088
C10-H28	1.101
C10-H29	1.090
C10-H30	1.089

angle	value (degrees)
C1-C2-C3	110.8
C1-C2-N8	114.7
C3-C2-N8	110.4
C2-C3-C4	112.9
C3-C4-N5	113.2
C4-N5-C6	111.5
C4-N5-C7	109.9
C6-N5-C7	109.7
C2-N8-C9	114.1
C2-N8-C10	112.0
C9-N8-C10	110.1

C[C@H](CCN(C)C)N[N+](=O)[O-]

bond	length (Å)
C1-C2	1.519
C2-C3	1.527
C3-C4	1.525
C4-N5	1.465
N5-C6	1.456
N5-C7	1.456
C2-N8	1.465
N8-N9	1.371
N9=O10	1.223
N9-O11	1.222
C1-H12	1.086
C1-H13	1.090
C1-H14	1.090
C2-H15	1.094
C3-H16	1.092
C3-H17	1.091
C4-H18	1.100
C4-H19	1.092
C6-H20	1.088
C6-H21	1.099
C6-H22	1.088
C7-H23	1.087
C7-H24	1.100
C7-H25	1.088
N8-H26	1.025

angle	value (degrees)
C1-C2-C3	111.1
C1-C2-N8	111.3
C3-C2-N8	107.4
C2-C3-C4	114.5
C3-C4-N5	113.1
C4-N5-C6	110.4
C4-N5-C7	111.2
C6-N5-C7	109.8
C2-N8-N9	116.9
N8-N9-O10	116.1
N8-N9-O11	118.0
O10-N9-O11	125.8

C[C@H](CCO)OP(=O)(O)O

bond	length (Å)
C1-C2	1.509
C2-C3	1.512
C3-C4	1.523
C4-O5	1.413
C2-O6	1.464
O6-P7	1.557
P7=O8	1.464
P7-O9	1.575
P7-O10	1.579
C1-H11	1.089
C1-H12	1.089
C1-H13	1.088
C2-H14	1.092
C3-H15	1.093
C3-H16	1.092
C4-H17	1.090
C4-H18	1.093
O5-H19	0.967
O9-H20	0.961
O10-H21	0.961

angle	value (degrees)
C1-C2-C3	113.7
C1-C2-O6	107.2
C3-C2-O6	108.2
C2-C3-C4	113.7
C3-C4-O5	112.3
C2-O6-P7	118.4
O6-P7-O8	117.1
O6-P7-O9	102.7
O6-P7-O10	102.9
O8-P7-O9	114.4
O8-P7-O10	114.2
O9-P7-O10	103.8

C[C@H](CCO)OS(=O)(=O)O

bond	length (Å)
C1-C2	1.510
C2-C3	1.517
C3-C4	1.519
C4-O5	1.432
C2-O6	1.459
O6-S7	1.576
S7=O8	1.413
S7=O9	1.415
S7-O10	1.561
C1-H11	1.089
C1-H12	1.089
C1-H13	1.087
C2-H14	1.091
C3-H15	1.092
C3-H16	1.094
C4-H17	1.089
C4-H18	1.091
O5-H19	0.961
O10-H20	0.989

angle	value (degrees)
C1-C2-C3	113.4
C1-C2-O6	107.7
C3-C2-O6	106.6
C2-C3-C4	115.5
C3-C4-O5	114.4
C2-O6-S7	117.5
O6-S7-O8	104.6
O6-S7-O9	110.3
O6-S7-O10	101.4
O8-S7-O9	121.7
O8-S7-O10	111.0
O9-S7-O10	106.1

C[C@H](CCS(C)(=O)=O)Cc1ccccc1

bond	length (Å)
C1-C2	1.524
C2-C3	1.531
C3-C4	1.521
C4-S5	1.775
S5-C6	1.768
S5=O7	1.435
S5=O8	1.435
C2-C9	1.537
C9-C10	1.505
C10:C11	1.394
C11:C12	1.392
C12:C13	1.389
C13:C14	1.392
C14:C15	1.389
C15:C10	1.397
C1-H16	1.091
C1-H17	1.090
C1-H18	1.090
C2-H19	1.094
C3-H20	1.091
C3-H21	1.090
C4-H22	1.090
C4-H23	1.091
C6-H24	1.086
C6-H25	1.087
C6-H26	1.088
C9-H27	1.093
C9-H28	1.093
C11-H29	1.083
C12-H30	1.081
C13-H31	1.081
C14-H32	1.081
C15-H33	1.083

angle	value (degrees)
C1-C2-C3	112.3
C1-C2-C9	110.1
C3-C2-C9	112.7
C2-C3-C4	113.8
C3-C4-S5	113.1
C4-S5-C6	104.1
C4-S5-O7	107.5
C4-S5-O8	108.4
C6-S5-O7	107.6
C6-S5-O8	108.1
O7-S5-O8	120.0
C2-C9-C10	113.8
C9-C10-C11	121.0
C9-C10-C15	120.7

C[C@H](CCS(C)(=O)=O)OP(=O)(O)O

bond	length (Å)
C1-C2	1.512
C2-C3	1.520
C3-C4	1.525
C4-S5	1.777
S5-C6	1.762
S5=O7	1.433
S5=O8	1.444
C2-O9	1.439
O9-P10	1.582
P10=O11	1.453
P10-O12	1.585
P10-O13	1.566
C1-H14	1.087
C1-H15	1.089
C1-H16	1.090
C2-H17	1.090
C3-H18	1.091
C3-H19	1.090
C4-H20	1.089
C4-H21	1.090
C6-H22	1.087
C6-H23	1.086
C6-H24	1.087
O12-H25	0.961
O13-H26	0.974

angle	value (degrees)
C1-C2-C3	111.9
C1-C2-O9	110.3
C3-C2-O9	105.9
C2-C3-C4	114.4
C3-C4-S5	112.3
C4-S5-C6	103.7
C4-S5-O7	108.5
C4-S5-O8	109.3
C6-S5-O7	109.0
C6-S5-O8	106.5
O7-S5-O8	118.8
C2-O9-P10	124.7
O9-P10-O11	110.7
O9-P10-O12	106.2